Computed positions (Å), relaxed molecules. Atoms in the order of the SMILES, hydrogens last

O=P(O)(O)[C@@H]1C[C@@H](C(F)(F)F)CO1:

atom  x (Å)   y (Å)   z (Å)
O1    -1.464  1.981   0.237
P2    -0.809  1.500   1.451
O3    -1.732  0.993   2.629
O4    0.074   2.580   2.200
C5    0.297   0.090   1.172
C6    1.066   0.180   -0.143
C7    0.090   -0.473  -1.119
C8    0.744   -0.997  -2.365
F9    -0.139  -1.644  -3.139
F10   1.736   -1.858  -2.101
F11   1.268   -0.008  -3.097
C12   -0.532  -1.573  -0.267
O13   -0.585  -1.043  1.061
H14   -2.109  0.131   2.416
H15   -0.024  3.443   1.789
H16   0.950   -0.052  2.033
H17   1.310   1.202   -0.420
H18   1.984   -0.401  -0.078
H19   -0.670  0.248   -1.420
H20   0.087   -2.472  -0.272
H21   -1.543  -1.828  -0.572

Double bond: O1=P2

Angles: O1–P2–O3 118°, O1–P2–O4 115°, O1–P2–C5 114°, O3–P2–O4 101°, O3–P2–C5 103°, O4–P2–C5 105°, P2–C5–C6 113°, P2–C5–O13 104°, C6–C5–O13 107°, C5–C6–C7 102°, C6–C7–C8 114°, C6–C7–C12 102°, C8–C7–C12 113°, C7–C8–F9 111°, C7–C8–F10 113°, C7–C8–F11 112°, F9–C8–F10 107°, F9–C8–F11 107°, F10–C8–F11 107°, C7–C12–O13 105°, C5–O13–C12 110°

C7 [C@@H]: H19, C8, C12 clockwise seen from C6

C[C@@H](CS)N[N+](=O)[O-]:

atom  x (Å)   y (Å)   z (Å)
C1    -0.767  0.404   -1.667
C2    -0.318  0.555   -0.226
C3    -1.038  -0.408  0.722
S4    -0.644  -2.159  0.438
N5    1.132   0.378   -0.214
N6    1.764   0.533   1.006
O7    2.806   -0.085  1.151
O8    1.259   1.299   1.807
H9    -0.565  -0.604  -2.032
H10   -0.250  1.117   -2.304
H11   -1.838  0.581   -1.741
H12   -0.514  1.569   0.118
H13   -0.821  -0.165  1.758
H14   -2.113  -0.313  0.580
H15   0.447   -2.204  1.211
H16   1.458   -0.495  -0.611

Double bond: N6=O7

Angles: C1–C2–C3 113°, C1–C2–N5 107°, C3–C2–N5 113°, C2–C3–S4 114°, C2–N5–N6 117°, N5–N6–O7 116°, N5–N6–O8 117°, O7–N6–O8 126°

C2 [C@@H]: H12, C3, N5 clockwise seen from C1

C[S@@](=O)/C=C/[C@H](C=O)[S@@](C)=O:

atom  x (Å)   y (Å)   z (Å)
C1    1.601   0.634   -3.379
S2    2.154   0.490   -1.673
O3    2.059   1.839   -1.075
C4    0.749   -0.436  -1.100
C5    -0.067  0.118   -0.205
C6    -1.190  -0.615  0.435
C7    -2.306  0.263   0.950
O8    -2.160  1.440   1.176
S9    -0.539  -1.588  1.885
C10   0.141   -0.211  2.817
O11   -1.715  -2.074  2.637
H12   1.496   -0.360  -3.812
H13   0.655   1.171   -3.385
H14   2.366   1.195   -3.910
H15   0.664   -1.456  -1.458
H16   0.115   1.139   0.108
H17   -1.600  -1.405  -0.196
H18   -3.256  -0.248  1.151
H19   0.486   -0.648  3.751
H20   0.979   0.222   2.274
H21   -0.630  0.532   3.009

Double bonds: S2=O3, C4=C5, C7=O8, S9=O11

Angles: C1–S2–O3 107°, C1–S2–C4 96°, O3–S2–C4 107°, S2–C4–C5 119°, C4–C5–C6 123°, C5–C6–C7 115°, C5–C6–S9 109°, C7–C6–S9 107°, C6–C7–O8 123°, C6–S9–C10 98°, C6–S9–O11 107°, C10–S9–O11 107°

C6 [C@H]: H17, C7, S9 anticlockwise seen from C5
C4=C5 E: S2 and C6 on opposite sides

NCCO[SiH2]N:

atom  x (Å)   y (Å)   z (Å)
N1    0.698   -0.918  1.028
C2    0.481   0.449   1.504
C3    -0.778  1.019   0.886
O4    -0.669  1.174   -0.510
Si5   -0.742  -0.064  -1.591
N6    0.721   -0.733  -2.138
H7    -0.013  -1.534  1.401
H8    1.587   -1.269  1.359
H9    0.396   0.524   2.594
H10   1.329   1.058   1.190
H11   -1.627  0.369   1.130
H12   -0.979  2.002   1.312
H13   -1.583  -1.105  -0.969
H14   -1.373  0.505   -2.793
H15   1.355   -1.133  -1.469
H16   1.194   -0.342  -2.934

Angles: N1–C2–C3 110°, C2–C3–O4 112°, C3–O4–Si5 124°, O4–Si5–N6 118°